## Isomers, computed (isolated molecules, 298.15 K)

### C9H12O4 (±0.01 eV)

isomer                     ΔH relative to the lowest isomer listed (eV)
C=C(CO/C=C\CC(C)=O)C(=O)O  0.005
C=C(CO/C=C/CC(C)=O)C(=O)O  0.000

### C16H21N3O2S (±0.014 eV)

isomer                                      ΔH relative to the lowest isomer listed (eV)
CCO/N=C\c1cnc(SC[C@@]2(C)CCOC2)c2[nH]ccc12  0.120
CCO/N=C/c1cnc(SC[C@@]2(C)CCOC2)c2[nH]ccc12  0.000

### C6H9FO2 (±0.008 eV)

isomer           ΔH relative to the lowest isomer listed (eV)
O=C(/C=C\CF)CCO  0.030
O=C(/C=C/CF)CCO  0.000

### C14H22O2 (±0.011 eV)

isomer                                  ΔH relative to the lowest isomer listed (eV)
COC(=O)[C@@]12CCCC[C@]13CCC[C@H]3CC2    1.652
COC(=O)[C@@]12CCCC[C@@]13CCC[C@@H]3CC2  0.272
COC(=O)[C@@]12CCCC[C@]13CCC[C@@H]3CC2   0.022
COC(=O)[C@@]12CCCC[C@@]13CCC[C@H]3CC2   0.000

### C11H7F3O (±0.03 eV)

isomer                     ΔH relative to the lowest isomer listed (eV)
FC(F)(F)c1cocc1-c1ccccc1   1.035
Oc1ccc2ccc(C(F)(F)F)cc2c1  0.000

### C14H26O2S (±0.03 eV)

isomer                                         ΔH relative to the lowest isomer listed (eV)
CC1(OC[C@@H]2CCSCO2)CCCCCCC1                   0.869
COCS[C@@H]1C[C@@H](C(C)(C)C)C[C@H]2COC[C@H]21  0.641
CC(C)(CS(=O)(=O)C1CCCCC1)C1CCC1                0.576
CCO[C@@]1(C)CC[C@H](CO[C@@H]2CCCSC2)C1         0.383
C[C@@]1(CO)CC[C@@H](SC2CCCC2)[C@@H]1CCO        0.139
O=S(=O)(C1CCCCCCC1)C1CCCCC1                    0.000